Calculated bonds broken and formed (isolated molecules, 298.15 K, bond dissociation enthalpies in kJ/mol, ±2 kJ/mol)

CC(C)c1nc(F)co1 + bromine, BrBr → CC(C)Br + Fc1coc(Br)n1
Broken: C-C in CC(C)c1nc(F)co1 468.9, Br-Br in bromine, BrBr 192.5
Formed: C-Br in CC(C)Br 297.8, C-Br in Fc1coc(Br)n1 352.4
ΔH = 661.4 - 650.2 = 11.2 kJ/mol

CC(C)c1nc(N(C)C)co1 + ammonia, N → CN(C)N + CC(C)c1ncco1
Broken: N-C in CC(C)c1nc(N(C)C)co1 431.6, N-H in ammonia, N 448.6
Formed: N-N in CN(C)N 260.9, C-H in CC(C)c1ncco1 496.2
ΔH = 880.2 - 757.1 = 123.1 kJ/mol